**Geometry of O[C@H](c1ccco1)[C@H]1CCC[C@@H]2CCC[C@H]21, C14H20O2, computed (gas phase, Å, at the energy minimum)**

Rotational constants (GHz): 1.077, 0.331, 0.283

36
C14H20O2
O -2.394 0.004 -1.089
C -1.293 -0.695 -0.514
C -1.760 -1.960 0.119
C -1.524 -3.276 -0.102
C -2.284 -3.995 0.878
C -2.927 -3.058 1.614
O -2.620 -1.808 1.170
C -0.513 0.184 0.471
C 0.496 -0.668 1.267
C 1.623 0.181 1.845
C 2.491 0.783 0.726
C 1.666 1.005 -0.541
C 2.143 2.127 -1.481
C 0.862 2.865 -1.937
C -0.299 1.965 -1.503
C 0.218 1.366 -0.197
H -3.064 0.085 -0.406
H -0.646 -0.971 -1.349
H -0.890 -3.683 -0.869
H -2.346 -5.060 1.011
H -3.610 -3.108 2.441
H -1.252 0.582 1.174
H 0.928 -1.430 0.609
H -0.024 -1.210 2.057
H 1.187 0.981 2.448
H 2.236 -0.416 2.520
H 2.910 1.735 1.058
H 3.337 0.126 0.512
H 1.634 0.069 -1.111
H 2.697 1.724 -2.328
H 2.817 2.805 -0.956
H 0.853 3.070 -3.006
H 0.786 3.826 -1.426
H -0.458 1.175 -2.240
H -1.242 2.498 -1.399
H 0.260 2.183 0.535